Conformers, computed (gas phase, atoms numbered as in the SMILES, hydrogens last, from a machine-learned potential, ±0.1 kcal/mol)

CC(C)(C)c1ccccc1C(N)=O:

conformer: shape | ΔE (kcal/mol)
1: C1-C2-C5-C6 15°; C9-C10-C11-N12 -61°; C10-C11-N12-H27 -179° | 0.00
2: C1-C2-C5-C6 173°; C9-C10-C11-N12 -72°; C10-C11-N12-H27 177° | 2.00

COc1ccc(C(=O)CCC(N)=O)cc1:

1: C1-O2-C3-C4 179°; C5-C6-C7-O8 1°; C6-C7-C9-C10 176°; C7-C9-C10-C11 -78°; C9-C10-C11-N12 94°; hydrogen bond N12-H···O8 2.16 Å | 0.00
2: C1-O2-C3-C4 0°; C5-C6-C7-O8 0°; C6-C7-C9-C10 178°; C7-C9-C10-C11 -79°; C9-C10-C11-N12 91°; hydrogen bond N12-H···O8 2.13 Å | 0.04
3: C1-O2-C3-C4 0°; C5-C6-C7-O8 0°; C6-C7-C9-C10 178°; C7-C9-C10-C11 -69°; C9-C10-C11-N12 138° | 0.47

N[C@](O)([SiH3])Cc1ccc(Cl)cc1:

1: H13-N1-C2-O3 -68°; N1-C2-O3-H15 62°; N1-C2-C5-C6 -62°; C2-C5-C6-C7 -86° | 0.00
2: H13-N1-C2-O3 -62°; N1-C2-O3-H15 177°; N1-C2-C5-C6 -179°; C2-C5-C6-C7 -92° | 0.38
3: H13-N1-C2-O3 -58°; N1-C2-O3-H15 -52°; N1-C2-C5-C6 -54°; C2-C5-C6-C7 -80° | 1.04
4: H13-N1-C2-O3 67°; N1-C2-O3-H15 45°; N1-C2-C5-C6 64°; C2-C5-C6-C7 -89° | 1.66
5: H13-N1-C2-O3 -63°; N1-C2-O3-H15 -174°; N1-C2-C5-C6 -53°; C2-C5-C6-C7 -80° | 1.75

COC(=O)NCc1nncc(N)c1N:

1: C1-O2-C3-O4 0°; O2-C3-N5-C6 177°; C3-N5-C6-C7 -95°; N5-C6-C7-N8 -92°; C10-C11-N12-H22 -12°; hydrogen bond N14-H···O4 1.95 Å | 0.00
2: C1-O2-C3-O4 -2°; O2-C3-N5-C6 179°; C3-N5-C6-C7 105°; N5-C6-C7-N8 109°; C10-C11-N12-H22 -140°; hydrogen bond N14-H···O4 1.98 Å | 0.52
3: C1-O2-C3-O4 0°; O2-C3-N5-C6 180°; C3-N5-C6-C7 179°; N5-C6-C7-N8 2°; C10-C11-N12-H22 -12° | 3.31
4: C1-O2-C3-O4 0°; O2-C3-N5-C6 1°; C3-N5-C6-C7 178°; N5-C6-C7-N8 2°; C10-C11-N12-H22 -12° | 5.31

O=[N+]([O-])CCC(Cl)Cl:

1: O1-N2-C4-C5 -88°; N2-C4-C5-C6 -67°; C4-C5-C6-Cl7 -64° | 0.00
2: O1-N2-C4-C5 -90°; N2-C4-C5-C6 180°; C4-C5-C6-Cl7 62° | 0.43
3: O1-N2-C4-C5 -146°; N2-C4-C5-C6 88°; C4-C5-C6-Cl7 -58° | 0.92
4: O1-N2-C4-C5 -90°; N2-C4-C5-C6 -172°; C4-C5-C6-Cl7 177° | 0.93
5: O1-N2-C4-C5 -43°; N2-C4-C5-C6 -85°; C4-C5-C6-Cl7 62° | 1.59

COC(=O)N(CC(=O)O)C(=O)O:

1: C1-O2-C3-O4 -3°; O2-C3-N5-C6 -6°; C3-N5-C6-C7 -73°; N5-C6-C7-O8 -2°; C6-C7-O9-H18 179°; hydrogen bond O12-H···O4 1.65 Å | 0.00
2: C1-O2-C3-O4 -2°; O2-C3-N5-C6 -4°; C3-N5-C6-C7 -70°; N5-C6-C7-O8 165°; C6-C7-O9-H18 -177°; hydrogen bond O12-H···O4 1.66 Å | 1.22
3: C1-O2-C3-O4 -1°; O2-C3-N5-C6 4°; C3-N5-C6-C7 -95°; N5-C6-C7-O8 118°; C6-C7-O9-H18 -2°; hydrogen bond O9-H···O11 1.82 Å; hydrogen bond O12-H···O4 1.64 Å | 2.60
4: C1-O2-C3-O4 2°; O2-C3-N5-C6 177°; C3-N5-C6-C7 -84°; N5-C6-C7-O8 4°; C6-C7-O9-H18 -180° | 4.54